**Conformers, calculated (gas phase, atoms numbered as in the SMILES, hydrogens last, ±0.004 eV)**

**CN(C)c1cccc(CC(=O)[C@@H]2C[C@@H](C)C2)n1**

conformer	shape	relative energy (eV)
1	C1-N2-C4-C5 164°; C7-C8-C9-C10 -86°; C8-C9-C10-O11 133°; C9-C10-C12-C13 -168°	0.000
2	C1-N2-C4-C5 14°; C7-C8-C9-C10 -88°; C8-C9-C10-O11 130°; C9-C10-C12-C13 -166°	0.000
3	C1-N2-C4-C5 -17°; C7-C8-C9-C10 -90°; C8-C9-C10-O11 133°; C9-C10-C12-C13 -168°	0.007
4	C1-N2-C4-C5 15°; C7-C8-C9-C10 84°; C8-C9-C10-O11 -102°; C9-C10-C12-C13 -176°	0.022
5	C1-N2-C4-C5 -15°; C7-C8-C9-C10 -124°; C8-C9-C10-O11 -137°; C9-C10-C12-C13 -105°	0.033

**FC(F)NC(=S)Nc1ccc(C(F)(F)F)cc1**

conformer	shape	relative energy (eV)
1	F1-C2-N4-C5 147°; C2-N4-C5-S6 -3°; N4-C5-N7-C8 4°; C5-N7-C8-C9 -135°; C10-C11-C12-F13 -100°	0.000
2	F1-C2-N4-C5 -69°; C2-N4-C5-S6 -155°; N4-C5-N7-C8 -178°; C5-N7-C8-C9 21°; C10-C11-C12-F13 -150°	0.082
3	F1-C2-N4-C5 153°; C2-N4-C5-S6 -4°; N4-C5-N7-C8 180°; C5-N7-C8-C9 -136°; C10-C11-C12-F13 145°	0.099
4	F1-C2-N4-C5 97°; C2-N4-C5-S6 -141°; N4-C5-N7-C8 35°; C5-N7-C8-C9 16°; C10-C11-C12-F13 -64°	0.142

**CC(=O)[C@H]1C[C@H](C)OC1=O**

conformer	shape	relative energy (eV)
1	C1-C2-C4-C5 171°	0.000
2	C1-C2-C4-C5 169°	0.049
3	C1-C2-C4-C5 -83°	0.133

**COC(=O)CC=C=CBr**

conformer	shape	relative energy (eV)
1	C1-O2-C3-O4 -1°; O2-C3-C5-C6 164°; C3-C5-C6-C7 -133°	0.000
2	C1-O2-C3-O4 1°; O2-C3-C5-C6 -169°; C3-C5-C6-C7 134°	0.001
3	C1-O2-C3-O4 0°; O2-C3-C5-C6 163°; C3-C5-C6-C7 -133°	0.005
4	C1-O2-C3-O4 -1°; O2-C3-C5-C6 -53°; C3-C5-C6-C7 -121°	0.031

**O=Cc1cc2cccc(C(F)(F)F)c2[nH]1**

conformer	shape	relative energy (eV)
1	O1-C2-C3-C4 180°; C8-C9-C10-F11 179°	0.000
2	O1-C2-C3-C4 0°; C8-C9-C10-F11 -60°	0.156

**CSCC(=O)C[C@H](O)[N+](=O)[O-]**

conformer	shape	relative energy (eV)
1	C1-S2-C3-C4 -70°; S2-C3-C4-O5 100°; C3-C4-C6-C7 142°; C4-C6-C7-O8 52°; C6-C7-O8-H20 -41°; hydrogen bond O8-H···O5 1.89 Å	0.000
2	C1-S2-C3-C4 70°; S2-C3-C4-O5 -97°; C3-C4-C6-C7 175°; C4-C6-C7-O8 55°; C6-C7-O8-H20 -57°; hydrogen bond O8-H···O5 2.02 Å	0.069
3	C1-S2-C3-C4 -68°; S2-C3-C4-O5 106°; C3-C4-C6-C7 -137°; C4-C6-C7-O8 -169°; C6-C7-O8-H20 -170°	0.078
4	C1-S2-C3-C4 70°; S2-C3-C4-O5 -104°; C3-C4-C6-C7 -142°; C4-C6-C7-O8 -163°; C6-C7-O8-H20 -76°	0.113
5	C1-S2-C3-C4 68°; S2-C3-C4-O5 -105°; C3-C4-C6-C7 106°; C4-C6-C7-O8 -64°; C6-C7-O8-H20 -158°	0.131